**Calculated bond strengths (gas phase, 298.15 K, ±2 kJ/mol)**

**CC(C)(C)C1COC(CO)C1**

bond	radicals formed	bond dissociation enthalpy (kJ/mol)
C-C	tert-butyl radical, C[C](C)C + OCC1C[CH]CO1	349.3
C-C	CC(C)(C)C1C[CH]OC1 + [CH2]O	354.0
C-C	methyl radical, [CH3] + C[C](C)C1COC(CO)C1	362.3
C-H	CC(C)(C)C1[CH]OC(CO)C1 + hydrogen atom, [H]	389.0
C-H	CC(C)(C)C1CO[C](CO)C1 + hydrogen atom, [H]	392.6
C-H	CC(C)(C)C1COC([CH]O)C1 + hydrogen atom, [H]	397.5
C-H	CC(C)(C)[C]1COC(CO)C1 + hydrogen atom, [H]	400.3
C-O	[CH2]C1CC(C(C)(C)C)CO1 + hydroxyl radical, [OH]	404.8
C-H	CC(C)(C)C1[CH]C(CO)OC1 + hydrogen atom, [H]	410.8
C-H	[CH2]C(C)(C)C1COC(CO)C1 + hydrogen atom, [H]	424.9
O-H	CC(C)(C)C1COC(C[O])C1 + hydrogen atom, [H]	448.5

**CC(C)(CNN)C1(C=NO)CC1**

bond	radicals formed	bond dissociation enthalpy (kJ/mol)
N-O	CC(C)(CNN)C1(C=[N])CC1 + hydroxyl radical, [OH]	258.8
N-N	CC(C)(C[NH])C1(C=NO)CC1 + amino radical, [NH2]	271.5
C-N	[CH2]C(C)(C)C1(C=NO)CC1 + [NH]N	282.9
C-C	C[C](C)C1(C=NO)CC1 + [CH2]NN	325.6
N-H	CC(C)(C[N]N)C1(C=NO)CC1 + hydrogen atom, [H]	333.9
N-H	CC(C)(CN[NH])C1(C=NO)CC1 + hydrogen atom, [H]	337.4
C-C	C[C](C)CNN + ON=C[C]1CC1	343.8
O-H	CC(C)(CNN)C1(C=N[O])CC1 + hydrogen atom, [H]	357.0
C-C	methyl radical, [CH3] + C[C](CNN)C1(C=NO)CC1	359.3
C-H	CC(C)([CH]NN)C1(C=NO)CC1 + hydrogen atom, [H]	384.9
C-H	[CH2]C(C)(CNN)C1(C=NO)CC1 + hydrogen atom, [H]	426.3
C-C	CC(C)(CNN)[C]1CC1 + [CH]=NO	429.2
C-H	CC(C)(CNN)C1([C]=NO)CC1 + hydrogen atom, [H]	430.1
C-H	CC(C)(CNN)C1(C=NO)[CH]C1 + hydrogen atom, [H]	455.2

**CC(=O)Oc1nc2ccc(Br)cc2[nH]1**

bond	radicals formed	bond dissociation enthalpy (kJ/mol)
C-O	acetyl radical, C[C]=O + [O]c1nc2ccc(Br)cc2[nH]1	280.1
C-Br	CC(=O)Oc1nc2cc[c]cc2[nH]1 + bromine atom, [Br]	344.4
C-C	methyl radical, [CH3] + O=[C]Oc1nc2ccc(Br)cc2[nH]1	403.3
C-H	[CH2]C(=O)Oc1nc2ccc(Br)cc2[nH]1 + hydrogen atom, [H]	410.7
N-H	CC(=O)OC1=Nc2ccc(Br)cc2[N]1 + hydrogen atom, [H]	413.1
C-O	CC([O])=O + Brc1ccc2n[c][nH]c2c1	445.6
C-H	CC(=O)Oc1nc2c[c]c(Br)cc2[nH]1 + hydrogen atom, [H]	478.2
C-H	CC(=O)Oc1nc2[c]cc(Br)cc2[nH]1 + hydrogen atom, [H]	480.3
C-H	CC(=O)Oc1nc2ccc(Br)[c]c2[nH]1 + hydrogen atom, [H]	481.1

**C#Cc1oc(C(C)C)cc1Cc1ccccc1**

bond	radicals formed	bond dissociation enthalpy (kJ/mol)
C-C	C#Cc1oc([CH]C)cc1Cc1ccccc1 + methyl radical, [CH3]	307.2
C-H	C#Cc1oc(C(C)C)cc1[CH]c1ccccc1 + hydrogen atom, [H]	339.1
C-H	C#Cc1oc([C](C)C)cc1Cc1ccccc1 + hydrogen atom, [H]	342.0
C-C	C#Cc1oc(C(C)C)cc1[CH2] + phenyl radical, [c]1ccccc1	375.3
C-C	C#Cc1[c]cc(C(C)C)o1 + benzyl radical, [CH2]c1ccccc1	416.3
C-H	C#Cc1oc(C([CH2])C)cc1Cc1ccccc1 + hydrogen atom, [H]	430.2
C-C	C#Cc1o[c]cc1Cc1ccccc1 + isopropyl radical, C[CH]C	464.5
C-H	C#Cc1oc(C(C)C)cc1Cc1c[c]ccc1 + hydrogen atom, [H]	470.4
C-H	C#Cc1oc(C(C)C)cc1Cc1cc[c]cc1 + hydrogen atom, [H]	472.1
C-H	C#Cc1oc(C(C)C)cc1Cc1[c]cccc1 + hydrogen atom, [H]	472.2
C-H	C#Cc1oc(C(C)C)[c]c1Cc1ccccc1 + hydrogen atom, [H]	501.9
C-H	[C]#Cc1oc(C(C)C)cc1Cc1ccccc1 + hydrogen atom, [H]	504.1
C-C	[C]#C + CC(C)c1cc(Cc2ccccc2)[c]o1	620.2

**N#CC=C(O)CCO**

bond	radicals formed	bond dissociation enthalpy (kJ/mol)
C-C	[CH2]C(O)=CC#N + [CH2]O	316.2
O-H	N#CC=C([O])CCO + hydrogen atom, [H]	359.1
C-H	N#CC=C(O)[CH]CO + hydrogen atom, [H]	367.4
C-O	[CH2]CC(O)=CC#N + hydroxyl radical, [OH]	401.3
C-H	N#CC=C(O)C[CH]O + hydrogen atom, [H]	403.7
O-H	N#CC=C(O)CC[O] + hydrogen atom, [H]	446.3
C-C	N#CC=[C]O + [CH2]CO	454.8
C-H	N#C[C]=C(O)CCO + hydrogen atom, [H]	463.6
C-O	N#CC=[C]CCO + hydroxyl radical, [OH]	478.4
C-C	[C]#N + [CH]=C(O)CCO	580.2

**CC#CC1CCC(C2CC2)C1**

bond	radicals formed	bond dissociation enthalpy (kJ/mol)
C-H	CC#C[C]1CCC(C2CC2)C1 + hydrogen atom, [H]	354.5
C-H	[CH2]C#CC1CCC(C2CC2)C1 + hydrogen atom, [H]	379.2
C-H	CC#CC1CC[C](C2CC2)C1 + hydrogen atom, [H]	389.6
C-C	CC#CC1C[CH]CC1 + [CH]1CC1	399.8
C-H	CC#CC1C[CH]C(C2CC2)C1 + hydrogen atom, [H]	405.1
C-H	CC#CC1[CH]CC(C2CC2)C1 + hydrogen atom, [H]	406.9
C-H	CC#CC1[CH]C(C2CC2)CC1 + hydrogen atom, [H]	409.4
C-H	CC#CC1CCC([C]2CC2)C1 + hydrogen atom, [H]	444.4
C-H	CC#CC1CCC(C2[CH]C2)C1 + hydrogen atom, [H]	455.0
C-C	[C]#CC + [CH]1CCC(C2CC2)C1	506.9
C-C	methyl radical, [CH3] + [C]#CC1CCC(C2CC2)C1	522.9